# Conformers of Oc1nc(C(F)(F)F)co1 (computed, gas phase, atoms numbered as in the SMILES, hydrogens last, ±0.1 kcal/mol)

conformer: shape | ΔE (kcal/mol)
1: H11-O1-C2-N3 0°; N3-C4-C5-F6 60° | 0.00
2: H11-O1-C2-N3 -179°; N3-C4-C5-F6 180° | 2.41